A distorted molecule: calculated positions (Å), displacements from the relaxed shape (Å), forces (eV/Å, ±0.009) and work on the way back, half of force times distance (eV); atoms in the order of the SMILES, hydrogens last

## C[C@@H]1CC[C@@H]1F

Positions:
C1 -0.089 -1.604 -0.084
C2 0.557 -0.350 -0.145
C3 0.678 0.550 1.100
C4 -0.603 1.352 0.319
C5 -0.177 0.660 -1.030
F6 -1.260 0.286 -1.855
H7 -1.068 -1.440 0.367
H8 -0.292 -2.293 -0.937
H9 0.424 -2.404 0.570
H10 1.554 -0.509 -0.618
H11 0.423 0.060 1.797
H12 1.408 1.254 1.042
H13 -1.466 0.835 0.695
H14 -0.658 2.274 0.424
H15 0.384 1.326 -1.661

Displacements:
C1 -0.003 0.072 -0.005
C2 -0.091 0.012 0.127
C3 0.080 -0.003 0.121
C4 0.030 0.084 -0.051
C5 0.020 -0.049 -0.048
F6 -0.061 0.028 -0.035
H7 0.009 0.077 0.022
H8 -0.081 -0.095 0.089
H9 -0.050 -0.085 -0.029
H10 -0.078 0.027 0.084
H11 -0.031 0.008 -0.137
H12 -0.054 0.044 -0.006
H13 0.097 0.034 0.009
H14 0.057 -0.073 -0.049
H15 -0.029 -0.084 -0.109

Forces:
C1 -1.929 -5.172 2.244
C2 4.702 1.387 -3.727
C3 -1.976 5.159 -12.073
C4 1.534 -9.278 -0.284
C5 -1.672 1.694 1.794
F6 0.680 -0.358 0.803
H7 -0.297 -0.408 0.147
H8 0.360 1.526 -0.312
H9 -0.449 1.588 -0.337
H10 -0.245 -0.051 0.336
H11 -2.845 -5.562 10.225
H12 2.577 1.101 0.570
H13 -0.659 0.034 -0.044
H14 -0.514 8.407 0.720
H15 0.733 -0.068 -0.062

Work:
C1 0.189
C2 0.442
C3 0.817
C4 0.359
C5 0.101
F6 0.040
H7 0.015
H8 0.101
H9 0.051
H10 -0.023
H11 0.679
H12 0.047
H13 0.032
H14 0.339
H15 0.004

Sum of the work: 3.194 eV. Energy above the relaxed shape: 3.004 eV